Heats of reaction, calculated (gas phase, 298.15 K, ±0.8 kcal/mol)

| reaction | type | ΔH (kcal/mol) |
| --- | --- | --- |
| CC(=O)c1cccc(C#CC2CNCSC2C=O)c1 + C#N ⇌ CC(O)(C#N)c1cccc(C#CC2CNCSC2C=O)c1 | addition of hydrogen cyanide to the carbonyl group | -4.4 |
| CC(=O)c1cccc(C#CC2CNCSC2C=O)c1 + ClCl ⇌ CC(=O)c1cccc(C#CC2CNCSC2(Cl)C=O)c1 + Cl | chlorination of a saturated carbon | -27.4 |
| O=C(O)C1OC1CO + C ⇌ CC1OC1CO + O=CO | exchange of groups with methane | 4.7 |
| O=C(O)C1OC1CO + ClCl ⇌ O=C(O)C1OC1(Cl)CO + Cl | chlorination of a saturated carbon | -29.5 |